Relaxed molecules: calculated positions (bohr); atoms in the order of the SMILES, hydrogens last

atom x y z
C1 -1.099 -3.236 6.121
C2 -0.414 -0.479 6.248
O3 -1.591 1.024 7.511
C4 1.806 0.358 4.626
C5 0.831 1.043 2.045
C6 1.344 -0.222 -0.087
Si7 0.044 0.618 -3.251
C8 -2.103 3.395 -2.933
C9 2.715 1.385 -5.429
C10 -1.730 -2.158 -4.522
H11 0.357 -4.332 7.082
H12 -1.146 -3.865 4.159
H13 -2.912 -3.562 7.023
H14 3.195 -1.154 4.471
H15 2.655 2.000 5.534
H16 -0.426 2.664 2.003
H17 2.613 -1.838 0.077
H18 -1.099 5.049 -2.218
H19 -2.902 3.896 -4.767
H20 -3.670 3.000 -1.654
H21 2.024 1.829 -7.320
H22 3.785 3.009 -4.745
H23 4.019 -0.202 -5.595
H24 -0.505 -3.809 -4.675
H25 -2.479 -1.759 -6.402
H26 -3.313 -2.655 -3.300

Bonds of each atom but hydrogen, with their lengths:
C1: C2 2.844, H11 2.060, H12 2.061, H13 2.051
C2: C1 2.844, O3 2.289, C4 2.874
O3: C2 2.289
C4: C2 2.874, C5 2.843, H14 2.059, H15 2.059
C5: C4 2.843, C6 2.532, H16 2.052
C6: C5 2.532, Si7 3.522, H17 2.061
Si7: C6 3.522, C8 3.525, C9 3.531, C10 3.531
C8: Si7 3.525, H18 2.063, H19 2.062, H20 2.061
C9: Si7 3.531, H21 2.062, H22 2.062, H23 2.061
C10: Si7 3.531, H24 2.062, H25 2.063, H26 2.061

Double bonds: C2=O3, C5=C6

SMILES: CC(=O)C/C=C/[Si](C)(C)C

---

atom x y z
N1 8.786 -1.306 4.376
N2 6.706 -1.186 3.971
N3 4.379 -1.222 3.593
C4 3.523 1.027 2.366
O5 4.891 2.774 1.869
C6 0.740 0.912 1.830
C7 0.075 -1.363 0.173
O8 1.534 -1.330 -2.066
C9 -2.758 -1.529 -0.367
C10 -3.896 0.784 -1.645
N11 -2.625 1.294 -4.060
H12 -0.269 0.792 3.626
H13 0.249 2.677 0.896
H14 0.637 -3.069 1.183
H15 0.736 -0.099 -3.163
H16 -3.762 -1.865 1.404
H17 -3.064 -3.186 -1.558
H18 -5.934 0.504 -1.856
H19 -3.648 2.444 -0.453
H20 -3.178 2.980 -4.769
H21 -3.120 -0.031 -5.350

Bonds of each atom but hydrogen, with their lengths:
N1: N2 2.122
N2: N1 2.122, N3 2.358
N3: N2 2.358, C4 2.701
C4: N3 2.701, O5 2.274, C6 2.836
O5: C4 2.274
C6: C4 2.836, C7 2.892, H12 2.064, H13 2.056
C7: C6 2.892, O8 2.673, C9 2.889, H14 2.061
O8: C7 2.673, H15 1.832
C9: C7 2.889, C10 2.877, H16 2.063, H17 2.063
C10: C9 2.877, N11 2.776, H18 2.068, H19 2.059
N11: C10 2.776, H20 1.911, H21 1.914

Double bonds: N1=N2, N2=N3, C4=O5

SMILES: [N-]=[N+]=NC(=O)C[C@H](O)CCN